Calculated isomers (gas phase, 298.15 K)

C11H13F3N2O3S2 (±0.3 kcal/mol):

isomer: enthalpy above the lowest of these (kcal/mol)
- NNc1cc(S[C@@H]2CS[C@H]3OCC[C@H]32)c(OC(F)(F)F)o1: 0.0
- NNc1cc(S[C@@H]2CS[C@@H]3OCC[C@H]23)c(OC(F)(F)F)o1: 1.2
- NNc1cc(S[C@@H]2CS[C@@H]3OCC[C@@H]23)c(OC(F)(F)F)o1: 13.5
- NNc1cc(S[C@@H]2CS[C@H]3OCC[C@@H]32)c(OC(F)(F)F)o1: 14.9

C8H11NO3 (±0.2 kcal/mol):

- CO/C(CO)=N/Cc1ccco1: 0.0
- CO/C(CO)=N\Cc1ccco1: 0.6

C7H10S2 (±0.4 kcal/mol):

- CC(C)c1cscc1S: 0.0
- SCCCc1cccs1: 1.9
- CCc1ccc(SC)s1: 2.8
- CSCCc1cccs1: 4.2
- CS[C@H]1C=C[C@@H](S)C=C1: 18.6
- C#C[C@@H]1SCC[C@H](C)S1: 40.2
- C#CCCSSCC=C: 51.3
- C#CCSSCC1CC1: 59.2

C5H7NOS2 (±0.4 kcal/mol):

- OCCc1csc(S)n1: 0.0
- N#CCCSSCC=O: 7.5
- C[S@@](=O)c1ccc(S)[nH]1: 19.3
- CSc1cc(SC)on1: 33.5

C8H11N (±0.19 kcal/mol):

- C#CC/C=N/CC1CC1: 0.0
- C#CC/C=N\CC1CC1: 4.1

C8H10OS (±0.5 kcal/mol):

- O=CCCCc1cccs1: 0.0
- CC/C(O)=C/c1cccs1: 1.1
- Oc1ccc(C2CCC2)s1: 18.0
- C=C/C=C(\CC=C)C(=O)S: 24.5
- COc1ccc(C2CC2)s1: 29.7
- C#CCC(=O)SCCC=C: 44.8
- C#C/C=C\S[C@@H](C=C)CO: 61.9
- CC#C/C=C\C=C\[S@@](C)=O: 65.5